Calculated bond strengths (gas phase, 298.15 K, some bonds left out, from a machine-learned potential, ±0.017 eV):

O=CCOO:

bond	radicals formed	bond dissociation enthalpy (eV)
O-O	[O]CC=O + hydroxyl radical, [OH]	1.974
C-O	[CH2]C=O + [O]O	2.694
C-H	O=C[CH]OO + hydrogen atom, [H]	3.619
O-H	[O]OCC=O + hydrogen atom, [H]	3.832
C-H	O=[C]COO + hydrogen atom, [H]	3.884

OCCCOO:

bond	radicals formed	bond dissociation enthalpy (eV)
O-O	[O]CCCO + hydroxyl radical, [OH]	1.971
C-O	[CH2]CCO + [O]O	3.143
O-H	[O]OCCCO + hydrogen atom, [H]	3.727
C-C	[CH2]O + [CH2]COO	3.874
C-H	O[CH]CCOO + hydrogen atom, [H]	4.143
C-O	hydroxyl radical, [OH] + [CH2]CCOO	4.171
C-H	OC[CH]COO + hydrogen atom, [H]	4.326
O-H	[O]CCCOO + hydrogen atom, [H]	4.569

OCCOO:

bond	radicals formed	bond dissociation enthalpy (eV)
O-O	[O]CCO + hydroxyl radical, [OH]	1.926
C-O	[CH2]CO + [O]O	3.098
O-H	[O]OCCO + hydrogen atom, [H]	3.723
C-H	O[CH]COO + hydrogen atom, [H]	4.114
C-O	hydroxyl radical, [OH] + [CH2]COO	4.160
O-H	[O]CCOO + hydrogen atom, [H]	4.620

OOCBr:

bond	radicals formed	bond dissociation enthalpy (eV)
O-O	hydroxyl radical, [OH] + [O]CBr	1.905
C-O	[O]O + [CH2]Br	3.067
O-H	[O]OCBr + hydrogen atom, [H]	3.938

OOCC1CC1:

bond	radicals formed	bond dissociation enthalpy (eV)
O-O	hydroxyl radical, [OH] + [O]CC1CC1	1.897
C-O	[O]O + [CH2]C1CC1	2.929
O-H	[O]OCC1CC1 + hydrogen atom, [H]	3.696
C-H	OOC[C]1CC1 + hydrogen atom, [H]	4.655
C-H	OOCC1[CH]C1 + hydrogen atom, [H]	4.727

OOCC1CCC1:

bond	radicals formed	bond dissociation enthalpy (eV)
O-O	hydroxyl radical, [OH] + [O]CC1CCC1	1.876
C-O	[O]O + [CH2]C1CCC1	2.990
O-H	[O]OCC1CCC1 + hydrogen atom, [H]	3.681
C-H	OOC[C]1CCC1 + hydrogen atom, [H]	4.277
C-H	OOCC1C[CH]C1 + hydrogen atom, [H]	4.332
C-H	OOCC1[CH]CC1 + hydrogen atom, [H]	4.355

OOCCl:

bond	radicals formed	bond dissociation enthalpy (eV)
O-O	hydroxyl radical, [OH] + [O]CCl	1.904
C-O	[O]O + [CH2]Cl	3.043
O-H	[O]OCCl + hydrogen atom, [H]	3.931

OOCF:

bond	radicals formed	bond dissociation enthalpy (eV)
O-O	hydroxyl radical, [OH] + [O]CF	1.841
C-O	[O]O + [CH2]F	3.396
O-H	[O]OCF + hydrogen atom, [H]	3.953